Enthalpies of isomers, calculated (isolated molecules, 298.15 K):

C5H5NS (±0.3 kcal/mol)

isomer: ΔH relative to the lowest isomer listed (kcal/mol)
C=Cc1cnsc1: 0.0
N#C/C=C\C=C\S: 9.1
c1nc2c(s1)CC2: 19.9
c1snc2c1CC2: 20.1
N#C[C@H]1C=C(S)C1: 21.3

C6H10NOPS (±0.5 kcal/mol)

CP(C)COC(=S)CC#N: 0.0
CP(C)ONc1ccsc1: 14.2
CSc1cc(P(C)C)no1: 16.6
CP(C)c1ccc(NO)s1: 22.9

C5H9NO4 (±0.2 kcal/mol)

O=C(O)[C@H](NCO)[C@H]1CO1: 0.0
O=C(O)[C@H](NCO)[C@@H]1CO1: 1.1

C11H15O4P (±0.7 kcal/mol)

O=P(O)(O)OC/C=C/CCc1ccccc1: 0.0
COP(=O)(OC)O/C=C\Cc1ccccc1: 27.1